## Tautomeric equilibria, computed (isolated molecules, 298.15 K, from a machine-learned potential, ±0.5 kcal/mol)

tautomer A: tautomer B; ΔH (A to B) (kcal/mol); ΔG (A to B) (kcal/mol); B at equilibrium (%)
- NC(=O)C1CCN(C=O)CC1: NC(O)=C1CCN(C=O)CC1; 23.0; 23.5; <1
- NC(=O)C1CCN(C=O)CC1: N=C(O)C1CCN(C=O)CC1; 11.5; 12.3; <1